**Reaction energies, calculated (isolated molecules, 298.15 K, machine-learned potential, ±0.6 kcal/mol)**

reaction: type | ΔH (kcal/mol) | ΔG (kcal/mol)
NC(=O)c1cc(F)[nH]n1 + nitric acid, O[N+](=O)[O-] → NC(=O)c1n[nH]c(F)c1[N+](=O)[O-] + water, O: nitration of the aromatic ring with nitric acid | -16.5 | -14.9
NC(=O)c1cc(F)[nH]n1 + water, O → ammonia, N + O=C(O)c1cc(F)[nH]n1: hydrolysis of the C(=O)-N bond | 4.4 | 5.1
NC(=O)c1cc(F)[nH]n1 + chlorine, ClCl → NC(=O)c1n[nH]c(F)c1Cl + hydrogen chloride, Cl: chlorination of the aromatic ring | -21.3 | -20.8
NC(=O)c1cc(O)n[nH]1 + methane, C → Cc1cc(O)n[nH]1 + formamide, NC=O: exchange of groups with methane | 9.1 | 6.7
NC(=O)c1cc(O)n[nH]1 + chlorine, ClCl → NC(=O)c1[nH]nc(O)c1Cl + hydrogen chloride, Cl: chlorination of the aromatic ring | -26.2 | -24.9
NC(=O)c1cc(O)n[nH]1 + nitric acid, O[N+](=O)[O-] → NC(=O)c1[nH]nc(O)c1[N+](=O)[O-] + water, O: nitration of the aromatic ring with nitric acid | -30.5 | -27.1
NC(=O)c1cc(O)n[nH]1 + water, O → ammonia, N + O=C(O)c1cc(O)n[nH]1: hydrolysis of the C(=O)-N bond | 2.1 | 3.1